Conformers, calculated (isolated molecules, atoms numbered as in the SMILES, hydrogens last, machine-learned potential, ±0.1 kcal/mol)

C1CS[C@H]2C[C@H]2C1:

conformer: shape | relative energy (kcal/mol)
- 1: differs in other angles | 0.00
- 2: differs in other angles | 1.89

COC(=O)N1C[C@H](C)CC1=O:

- 1: C1-O2-C3-O4 1°; O2-C3-N5-C6 -179° | 0.00
- 2: C1-O2-C3-O4 0°; O2-C3-N5-C6 179° | 0.16
- 3: C1-O2-C3-O4 0°; O2-C3-N5-C6 -1° | 1.88

O=C(N[C@H]1CCCSCC1)N[C@H]1C[C@H]2CCC[C@@H](/C=N/O)[C@H]21:

- 1: O1-C2-N3-C4 8°; C2-N3-C4-C5 68°; O1-C2-N11-C12 -26°; C2-N11-C12-C13 156°; C17-C18-C19-N20 -5° | 0.00
- 2: O1-C2-N3-C4 12°; C2-N3-C4-C5 68°; O1-C2-N11-C12 9°; C2-N11-C12-C13 151°; C17-C18-C19-N20 -102° | 0.65
- 3: O1-C2-N3-C4 9°; C2-N3-C4-C5 75°; O1-C2-N11-C12 -21°; C2-N11-C12-C13 160°; C17-C18-C19-N20 0°; hydrogen bond N3-H···O21 2.27 Å | 2.17
- 4: O1-C2-N3-C4 6°; C2-N3-C4-C5 150°; O1-C2-N11-C12 12°; C2-N11-C12-C13 150°; C17-C18-C19-N20 -106° | 2.93
- 5: O1-C2-N3-C4 -156°; C2-N3-C4-C5 -74°; O1-C2-N11-C12 5°; C2-N11-C12-C13 153°; C17-C18-C19-N20 -106° | 3.41